Acidities (calculated, gas phase, 298.15 K, from a machine-learned potential, ±0.6 kcal/mol)

COc1cccc(C(=O)NCC#N)c1

ion formed: atom; deprotonation enthalpy (kcal/mol)
COc1cccc(C(=O)[N-]CC#N)c1: N; 337.1
COc1cccc(C(=O)N[CH-]C#N)c1: C; 356.3

COc1cccc(C(=O)NCC(C)(C)C)c1

COc1cccc(C(=O)[N-]CC(C)(C)C)c1: N; 351.4

COc1cccc(C(=O)NCC(C)=O)c1

COc1cccc(C(=O)[N-]CC(C)=O)c1: N; 345.4
COc1cccc(C(=O)N[CH-]C(C)=O)c1: C; 349.3
[CH2-]C(=O)CNC(=O)c1cccc(OC)c1: C; 353.0

COc1cccc(C(=O)NCC(F)(F)F)c1

COc1cccc(C(=O)[N-]CC(F)(F)F)c1: N; 341.0

COc1cccc(C(=O)NCCN)c1

COc1cccc(C(=O)[N-]CCN)c1: N; 349.8

COc1cccc(C(=O)NCCO)c1

COc1cccc(C(=O)[N-]CCO)c1: N; 343.3
COc1cccc(C(=O)NCC[O-])c1: O; 357.7